Enthalpies of homolysis of O=CC=COc1ccccc1 (computed, isolated molecules, 298.15 K, ±0.5 kcal/mol)

| bond | radicals formed | enthalpy of homolysis (kcal/mol) |
| --- | --- | --- |
| C-O | [O]C=CC=O + [c]1ccccc1 | 81.1 |
| C-O | [CH]=CC=O + [O]c1ccccc1 | 82.2 |
| C-H | O=[C]C=COc1ccccc1 + [H] | 89.6 |
| C-C | [CH]=O + [CH]=COc1ccccc1 | 101.6 |
| C-H | O=CC=[C]Oc1ccccc1 + [H] | 109.6 |
| C-H | O=CC=COc1c[c]ccc1 + [H] | 113.1 |
| C-H | O=CC=COc1[c]cccc1 + [H] | 113.2 |
| C-H | O=CC=COc1cc[c]cc1 + [H] | 113.5 |
| C-H | O=C[C]=COc1ccccc1 + [H] | 115.1 |